Enthalpies of isomers (computed, gas phase, 298.15 K):

**C8H7ClOS (±0.02 eV)**

| isomer | relative enthalpy (eV) |
| --- | --- |
| O=C[C@@H](/C=C\Cl)c1cccs1 | 1.326 |
| O=C(/C=C/c1cccs1)CCl | 0.881 |
| O=C(CS)c1cccc(Cl)c1 | 0.240 |
| O=C(S)Cc1ccc(Cl)cc1 | 0.000 |

**C11H24ClNO2Si (±0.011 eV)**

| isomer | relative enthalpy (eV) |
| --- | --- |
| CO[C@@]1([Si](C)(C)C)CCN(C)[C@H](Cl)[C@@H](O)C1 | 0.062 |
| CO[C@@]1([Si](C)(C)C)CCN(C)[C@@H](Cl)[C@@H](O)C1 | 0.031 |
| CO[C@@]1([Si](C)(C)C)CCN(C)[C@H](Cl)[C@H](O)C1 | 0.022 |
| CO[C@@]1([Si](C)(C)C)CCN(C)[C@@H](Cl)[C@H](O)C1 | 0.000 |

**C5H11N2O6P (±0.03 eV)**

| isomer | relative enthalpy (eV) |
| --- | --- |
| COP(=O)(CC(=O)NC[N+](=O)[O-])OC | 4.819 |
| CC(=O)NCNC(=O)COP(=O)(O)O | 0.000 |

**C7H10F2N2O3 (±0.01 eV)**

| isomer | relative enthalpy (eV) |
| --- | --- |
| O=[N+]([O-])[C@@H]1C[C@H]2N[C@@H](C(F)F)C[C@@]21O | 1.148 |
| O=[N+]([O-])[C@@H]1C[C@@H]2N[C@H](C(F)F)C[C@]21O | 1.128 |
| O=[N+]([O-])[C@@H]1C[C@@H]2N[C@@H](C(F)F)C[C@]21O | 1.049 |
| O=[N+]([O-])[C@@H]1C[C@@H]2N[C@@H](C(F)F)C[C@@]21O | 0.000 |

**C10H18OS (±0.01 eV)**

| isomer | relative enthalpy (eV) |
| --- | --- |
| C1CC[C@@H]2CCCS[C@@H]2COC1 | 0.125 |
| C1CC[C@@H]2CCCS[C@H]2COC1 | 0.000 |

**C7H9ClO2 (±0.009 eV)**

| isomer | relative enthalpy (eV) |
| --- | --- |
| C=C[C@@H](C=O)OC/C=C/Cl | 0.006 |
| C=C[C@@H](C=O)OC/C=C\Cl | 0.000 |